Li10 clusters (±0.5 kcal/mol), computed:

| isomer | shape | relative energy (kcal/mol) |
| --- | --- | --- |
| A | long | 0 |
| B | compact | 2 |
| C | compact | 3 |

Isomer A (Å):
Li (1.30, -0.31, -1.59); Li (1.70, 4.40, -0.35); Li (3.02, 2.28, -2.35); Li (-2.70, 2.24, -0.36); Li (0.14, 2.31, -1.52); Li (-0.50, 3.04, 1.31); Li (-2.57, 1.42, 2.74); Li (-0.72, 0.40, 0.60); Li (0.59, 1.06, 3.06); Li (1.98, 1.65, 0.39)

Isomer B (Å):
10
Li10
Li      4.246      0.111     -1.466
Li      1.637      0.831     -0.923
Li      2.562      2.574     -2.498
Li     -0.967      0.064     -1.140
Li      0.019      0.995      1.381
Li      1.932     -1.351      0.235
Li     -2.830      1.912      0.606
Li     -0.157      2.863     -0.789
Li      1.571     -0.563     -3.018
Li      2.994      2.065      0.763

Isomer C (Å):
10
Li10
Li      0.493      0.405      1.444
Li     -2.164      0.602      0.530
Li      2.757      1.726      1.342
Li     -0.361      2.887      0.507
Li      2.503     -1.171      2.933
Li      2.321     -0.934     -0.072
Li     -0.385     -0.463     -1.372
Li     -1.669      2.196     -2.263
Li     -0.172     -2.125      1.174
Li      1.313      1.639     -1.377

Na clusters, the lowest found of each size (errors not measured):

Na4: shape flat; neighbours per atom 2.5; energy per atom above Na16 27 kJ/mol. Na6: shape flattened; neighbours per atom 3.3; energy per atom above Na16 16 kJ/mol. Na8: shape round; neighbours per atom 4.5; energy per atom above Na16 7 kJ/mol. Na10: shape compact; neighbours per atom 4.8; energy per atom above Na16 6 kJ/mol. Na12: shape compact; neighbours per atom 5.5; energy per atom above Na16 4 kJ/mol. Na14: shape flattened; neighbours per atom 6.0; energy per atom above Na16 1 kJ/mol. Na16: shape compact; neighbours per atom 6.1; energy per atom above Na16 0 kJ/mol.

Na10 clusters (±0.05 eV):

| isomer | shape | neighbours per atom | mean bond (Å) | relative energy (eV) |
| --- | --- | --- | --- | --- |
| A | compact | 4.8 | 3.57 | 0.0 |
| B | compact | 5.0 | 3.59 | 0.1 |

Isomer A (Å):
Na 2.207 -0.789 1.923
Na -2.344 -3.345 -1.367
Na 1.233 -2.841 -0.832
Na -3.622 -0.231 -5.257
Na -1.035 1.756 -3.814
Na -1.131 -0.872 0.863
Na 1.408 0.499 -1.527
Na -1.210 2.418 -0.254
Na -3.336 -0.012 -1.782
Na -0.475 -1.589 -3.702

Isomer B (Å):
Na (-2.42, -2.27, -2.43); Na (1.39, 1.79, 1.86); Na (-3.13, -1.70, 1.11); Na (-0.44, -3.78, -0.25); Na (-0.54, 4.64, 2.91); Na (-3.28, 1.04, -1.01); Na (0.06, -0.20, -0.76); Na (-2.17, 1.46, 2.35); Na (-0.57, 3.26, -0.41); Na (-0.01, -1.39, 2.58)

S5 clusters (machine-learned potential, ±0.5 kcal/mol):

isomer,shape,neighbours per atom,mean bond (Å),relative energy (kcal/mol)
A,flattened,2.0,2.07,0
B,long,1.6,2.00,24
C,long,1.6,2.01,25

Isomer A (Å):
S (-1.16, -1.57, -0.80); S (0.49, -1.08, 0.24); S (-2.69, -0.54, 0.33); S (-0.27, -1.22, 2.16); S (-1.58, 0.32, 1.78)

Isomer B (Å):
atom,x,y,z
S,1.049,-0.920,2.467
S,0.234,-1.267,4.170
S,1.439,1.863,-0.797
S,-0.340,-0.182,1.099
S,0.788,1.568,0.984

Isomer C (Å):
S 0.472 2.005 -0.842
S -1.639 0.968 2.050
S -1.000 3.128 -0.302
S -1.273 3.012 1.771
S -3.184 0.425 1.033

Se11 clusters (machine-learned potential, ±0.05 eV):

| isomer | shape | neighbours per atom | mean bond (Å) | relative energy (eV) |
| --- | --- | --- | --- | --- |
| A | compact | 2.0 | 2.33 | 0.0 |
| B | compact | 2.0 | 2.33 | 0.1 |
| C | flattened | 2.0 | 2.33 | 0.1 |
| D | compact | 2.0 | 2.33 | 0.2 |

Isomer A (Å):
11
Se11
Se      3.400     -1.366     -0.270
Se      0.222      3.430     -1.911
Se      1.011      2.209      1.402
Se      0.130      4.081      0.311
Se     -1.052     -0.084     -2.189
Se     -1.527     -0.635      0.068
Se      3.153      2.140      0.514
Se     -1.687      2.130     -2.258
Se      2.799      0.672     -1.248
Se      1.840     -1.554      1.434
Se     -0.088     -2.400      0.424

Isomer B (Å):
Se (-0.98, -3.11, 0.98); Se (-3.43, -1.37, -1.31); Se (-0.92, -0.51, -3.87); Se (-2.47, 0.43, -2.42); Se (0.83, -1.03, -2.42); Se (-2.51, -1.37, 0.83); Se (1.45, 1.08, -1.69); Se (1.18, -2.25, 0.88); Se (1.20, -0.96, 2.82); Se (0.16, 1.46, 0.22); Se (1.73, 1.14, 1.90)

Isomer C (Å):
Se 0.668 -1.490 2.211
Se -0.393 0.600 2.090
Se -2.755 -0.205 -2.690
Se -2.340 -2.437 0.255
Se 0.664 0.292 -1.462
Se -2.088 -1.904 -4.139
Se -1.745 -4.107 -1.272
Se -0.984 1.289 -2.790
Se -1.217 -2.859 2.232
Se -0.472 -2.991 -2.856
Se 0.918 1.586 0.438

Se4 clusters (±0.05 eV):

isomer: A, B, C, D, E, F, G
shape: flat, flattened, flat, long, long, flat, compact
neighbours per atom: 1.5, 2.0, 1.5, 2.0, 1.5, 1.5, 1.5
mean bond (Å): 2.30, 2.38, 2.26, 2.35, 2.28, 2.20, 2.30
relative energy (eV): 0.0, 0.3, 0.4, 0.5, 0.6, 1.7, 1.7

Isomer A (Å):
Se (2.98, 1.97, 3.28); Se (0.95, 1.81, 4.01); Se (0.44, 4.05, 1.94); Se (2.56, 3.82, 1.56)

Isomer B (Å):
4
Se4
Se      1.642      0.139     -0.604
Se     -0.072      0.333      1.031
Se     -1.304      1.354     -0.727
Se     -0.164     -0.207     -2.110

Isomer C (Å):
Se 1.422 3.735 -1.463
Se 0.009 2.641 -0.181
Se -1.539 -0.653 0.225
Se -0.130 0.444 -1.060